**Enthalpies of homolysis, calculated (gas phase, 298.15 K, ±0.5 kcal/mol)**

COC(=O)C1CCN(c2ccccc2)C1:

bond,radicals formed,enthalpy of homolysis (kcal/mol)
C-H,COC(=O)C1CCN(c2cc[c]cc2)C1 + [H],113.8
C-H,COC(=O)C1CCN(c2[c]cccc2)C1 + [H],112.4
C-H,COC(=O)C1CCN(c2c[c]ccc2)C1 + [H],112.1
C-O,C[O] + O=[C]C1CCN(c2ccccc2)C1,100.7
C-H,[CH2]OC(=O)C1CCN(c2ccccc2)C1 + [H],99.6
C-H,COC(=O)C1[CH]CN(c2ccccc2)C1 + [H],99.2
C-N,COC(=O)C1CC[N]C1 + [c]1ccccc1,95.6
C-C,CO[C]=O + [CH]1CCN(c2ccccc2)C1,91.5
C-H,COC(=O)[C]1CCN(c2ccccc2)C1 + [H],90.4
C-H,COC(=O)C1C[CH]N(c2ccccc2)C1 + [H],89.7
C-H,COC(=O)C1[CH]N(c2ccccc2)CC1 + [H],89.5
C-O,[CH3] + [O]C(=O)C1CCN(c2ccccc2)C1,84.5

COC(=O)C1CCNC1:

bond,radicals formed,enthalpy of homolysis (kcal/mol)
C-O,C[O] + O=[C]C1CCNC1,99.8
C-H,[CH2]OC(=O)C1CCNC1 + [H],99.4
C-H,COC(=O)C1[CH]CNC1 + [H],98.5
N-H,COC(=O)C1CC[N]C1 + [H],91.9
C-H,COC(=O)C1C[CH]NC1 + [H],91.3
C-C,CO[C]=O + [CH]1CCNC1,91.2
C-H,COC(=O)[C]1CCNC1 + [H],90.0
C-H,COC(=O)C1[CH]NCC1 + [H],89.9
C-O,[CH3] + [O]C(=O)C1CCNC1,86.7